Enthalpies of homolysis (computed, gas phase, 298.15 K, some bonds left out, ±2 kJ/mol)

N#CC1(C(N)CCO)CC(NO)C1:

bond	radicals formed	enthalpy of homolysis (kJ/mol)
N-O	N#CC1(C(N)CCO)CC([NH])C1 + hydroxyl radical, [OH]	265.7
C-N	N#CC1(C(N)CCO)C[CH]C1 + [NH]O	307.4
C-C	N#C[C]1CC(NO)C1 + N[CH]CCO	326.2
N-H	N#CC1(C(N)CCO)CC([N]O)C1 + hydrogen atom, [H]	337.8
C-C	N#CC1([CH]N)CC(NO)C1 + [CH2]CO	357.1
C-N	N#CC1([CH]CCO)CC(NO)C1 + amino radical, [NH2]	372.5
C-C	[CH2]C(N)C1(C#N)CC(NO)C1 + [CH2]O	374.0
C-H	N#CC1([C](N)CCO)CC(NO)C1 + hydrogen atom, [H]	388.8
C-H	N#CC1(C(N)C[CH]O)CC(NO)C1 + hydrogen atom, [H]	389.2
C-O	[CH2]CC(N)C1(C#N)CC(NO)C1 + hydroxyl radical, [OH]	404.3
C-H	N#CC1(C(N)CCO)C[C](NO)C1 + hydrogen atom, [H]	405.8
C-H	N#CC1(C(N)[CH]CO)CC(NO)C1 + hydrogen atom, [H]	422.4
N-H	N#CC1(C([NH])CCO)CC(NO)C1 + hydrogen atom, [H]	425.7
C-H	N#CC1(C(N)CCO)[CH]C(NO)C1 + hydrogen atom, [H]	427.4
O-H	N#CC1(C(N)CC[O])CC(NO)C1 + hydrogen atom, [H]	444.9
C-C	[C]#N + NC(CCO)[C]1CC(NO)C1	506.2

N#CC1(CCCO)CC(B(O)O)C(F)(NO)C1:

bond	radicals formed	enthalpy of homolysis (kJ/mol)
N-O	N#CC1(CCCO)CC(B(O)O)C([NH])(F)C1 + hydroxyl radical, [OH]	275.3
O-H	N#CC1(CCCO)CC(B(O)O)C(F)(N[O])C1 + hydrogen atom, [H]	331.8
C-N	N#CC1(CCCO)C[C](F)C(B(O)O)C1 + [NH]O	333.7
C-C	N#C[C]1CC(B(O)O)C(F)(NO)C1 + [CH2]CCO	334.6
N-H	N#CC1(CCCO)CC(B(O)O)C(F)([N]O)C1 + hydrogen atom, [H]	366.1
C-C	[CH2]CC1(C#N)CC(B(O)O)C(F)(NO)C1 + [CH2]O	367.4
C-C	[CH2]C1(C#N)CC(B(O)O)C(F)(NO)C1 + [CH2]CO	389.3
C-H	N#CC1(CCCO)C[C](B(O)O)C(F)(NO)C1 + hydrogen atom, [H]	391.7
C-O	[CH2]CCC1(C#N)CC(B(O)O)C(F)(NO)C1 + hydroxyl radical, [OH]	399.8
C-H	N#CC1(CC[CH]O)CC(B(O)O)C(F)(NO)C1 + hydrogen atom, [H]	412.3
C-H	N#CC1(CCCO)[CH]C(B(O)O)C(F)(NO)C1 + hydrogen atom, [H]	413.7
C-H	N#CC1(C[CH]CO)CC(B(O)O)C(F)(NO)C1 + hydrogen atom, [H]	420.1
C-H	N#CC1([CH]CCO)CC(B(O)O)C(F)(NO)C1 + hydrogen atom, [H]	424.4
C-H	N#CC1(CCCO)[CH]C(F)(NO)C(B(O)O)C1 + hydrogen atom, [H]	429.9
C-B	N#CC1(CCCO)C[CH]C(F)(NO)C1 + O[B]O	438.4
O-H	N#CC1(CCC[O])CC(B(O)O)C(F)(NO)C1 + hydrogen atom, [H]	442.4
C-F	N#CC1(CCCO)C[C](NO)C(B(O)O)C1 + fluorine atom, [F]	472.9
C-C	[C]#N + OCCC[C]1CC(B(O)O)C(F)(NO)C1	492.6
O-H	N#CC1(CCCO)CC(B([O])O)C(F)(NO)C1 + hydrogen atom, [H]	497.0
B-O	N#CC1(CCCO)CC([B]O)C(F)(NO)C1 + hydroxyl radical, [OH]	644.1

N#CC1(CN)CCNCCC1C(=O)Cc1ccsc1C=O:

bond	radicals formed	enthalpy of homolysis (kJ/mol)
C-C	N#CC1(CN)CCNCCC1[C]=O + [CH2]c1ccsc1C=O	293.1
C-C	N#C[C]1CCNCCC1C(=O)Cc1ccsc1C=O + [CH2]N	300.4
C-C	N#CC1(CN)[CH]CCNCC1 + O=[C]Cc1ccsc1C=O	340.6
C-H	N#CC1(CN)CCNCCC1C(=O)[CH]c1ccsc1C=O + hydrogen atom, [H]	362.6
C-N	[CH2]C1(C#N)CCNCCC1C(=O)Cc1ccsc1C=O + amino radical, [NH2]	368.3
C-H	N#CC1(CN)CCN[CH]CC1C(=O)Cc1ccsc1C=O + hydrogen atom, [H]	368.8
C-H	N#CC1(CN)C[CH]NCCC1C(=O)Cc1ccsc1C=O + hydrogen atom, [H]	375.9
C-H	N#CC1(CN)CCNCC[C]1C(=O)Cc1ccsc1C=O + hydrogen atom, [H]	377.1
C-H	N#CC1(CN)CCNCCC1C(=O)Cc1ccsc1[C]=O + hydrogen atom, [H]	379.0
C-H	N#CC1([CH]N)CCNCCC1C(=O)Cc1ccsc1C=O + hydrogen atom, [H]	390.0
N-H	N#CC1(CN)CC[N]CCC1C(=O)Cc1ccsc1C=O + hydrogen atom, [H]	390.6
C-H	N#CC1(CN)CCNC[CH]C1C(=O)Cc1ccsc1C=O + hydrogen atom, [H]	396.7
C-H	N#CC1(CN)[CH]CNCCC1C(=O)Cc1ccsc1C=O + hydrogen atom, [H]	409.2
N-H	N#CC1(C[NH])CCNCCC1C(=O)Cc1ccsc1C=O + hydrogen atom, [H]	420.6
C-C	[CH2]C(=O)C1CCNCCC1(C#N)CN + O=Cc1[c]ccs1	424.8
C-C	N#CC1(CN)CCNCCC1C(=O)Cc1[c]scc1 + formyl radical, [CH]=O	442.7
C-C	[C]#N + NC[C]1CCNCCC1C(=O)Cc1ccsc1C=O	480.3
C-H	N#CC1(CN)CCNCCC1C(=O)Cc1[c]csc1C=O + hydrogen atom, [H]	486.3
C-H	N#CC1(CN)CCNCCC1C(=O)Cc1c[c]sc1C=O + hydrogen atom, [H]	491.3

N#CC1(F)CCCN1:

bond	radicals formed	enthalpy of homolysis (kJ/mol)
C-H	N#CC1(F)CC[CH]N1 + hydrogen atom, [H]	387.6
C-H	N#CC1(F)C[CH]CN1 + hydrogen atom, [H]	408.6
C-H	N#CC1(F)[CH]CCN1 + hydrogen atom, [H]	412.4
C-F	N#C[C]1CCCN1 + fluorine atom, [F]	412.9
N-H	N#CC1(F)CCC[N]1 + hydrogen atom, [H]	420.6
C-C	[C]#N + F[C]1CCCN1	475.0

N#CC1(N)CC1(S)CN:

bond	radicals formed	enthalpy of homolysis (kJ/mol)
C-S	N#CC1(N)C[C]1CN + sulfanyl radical, [SH]	344.9
S-H	N#CC1(N)CC1([S])CN + hydrogen atom, [H]	357.8
C-N	[CH2]C1(S)CC1(N)C#N + amino radical, [NH2]	358.9
C-C	N#CC1(N)C[C]1S + [CH2]N	361.7
C-N	N#C[C]1CC1(S)CN + amino radical, [NH2]	376.6
C-H	N#CC1(N)CC1(S)[CH]N + hydrogen atom, [H]	382.5
N-H	N#CC1([NH])CC1(S)CN + hydrogen atom, [H]	404.8
N-H	N#CC1(N)CC1(S)C[NH] + hydrogen atom, [H]	420.8
C-H	N#CC1(N)[CH]C1(S)CN + hydrogen atom, [H]	454.2
C-C	[C]#N + NCC1(S)C[C]1N	499.3